Vibrations, calculated (isolated molecules, harmonic)

C[C@@H]1CCC[C@@H](Sc2nnon2)[C@@H]1OC(F)(F)F, C9H12F3N3O2S:

Harmonic vibrations (cm^-1): 29, 38, 44, 54, 69, 103, 136, 153, 188, 224, 231, 239, 262, 268, 318, 351, 376, 428, 444, 482, 488, 534, 542, 624, 635, 638, 658, 696, 730, 732, 749, 806, 869, 880, 884, 904, 923, 979, 989, 1009, 1036, 1043, 1052, 1066, 1103, 1120, 1129, 1168, 1179, 1195, 1218, 1237, 1262, 1276, 1296, 1309, 1315, 1345, 1356, 1381, 1388, 1394, 1405, 1416, 1430, 1430, 1487, 1496, 1503, 1506, 1513, 1526, 3024, 3032, 3040, 3040, 3051, 3084, 3088, 3094, 3100, 3101, 3116, 3124
Zero-point energy: 587.2 kJ/mol
Entropy at 298.15 K (vibrations below 60 cm^-1 counted as 60): 548.3 J/(mol K)
Rotational constants (GHz): 0.488, 0.311, 0.232

C[C@@H]1CCC[C@@H](Sc2nnon2)[C@H]1OC(F)(F)F, C9H12F3N3O2S:

Harmonic vibrations (cm^-1): 25, 34, 52, 60, 71, 100, 130, 140, 179, 222, 234, 251, 267, 303, 315, 366, 383, 390, 452, 483, 484, 511, 552, 607, 634, 637, 659, 683, 716, 730, 733, 838, 863, 881, 888, 912, 921, 959, 983, 1021, 1043, 1050, 1071, 1085, 1090, 1124, 1132, 1152, 1182, 1215, 1221, 1248, 1262, 1274, 1300, 1316, 1324, 1327, 1350, 1372, 1384, 1394, 1401, 1418, 1428, 1430, 1489, 1493, 1502, 1506, 1512, 1524, 3008, 3019, 3023, 3037, 3044, 3046, 3081, 3094, 3101, 3106, 3111, 3138
Zero-point energy: 586.7 kJ/mol
Entropy at 298.15 K (vibrations below 60 cm^-1 counted as 60): 549.5 J/(mol K)
Rotational constants (GHz): 0.550, 0.261, 0.204

C[C@@H]1CCC[C@H](Sc2nnon2)[C@@H]1OC(F)(F)F, C9H12F3N3O2S:

Harmonic vibrations (cm^-1): 28, 34, 52, 71, 88, 102, 147, 175, 183, 203, 240, 266, 270, 280, 295, 336, 396, 415, 441, 446, 513, 532, 551, 576, 637, 638, 644, 708, 730, 732, 789, 810, 875, 882, 894, 923, 924, 966, 993, 1007, 1034, 1042, 1050, 1060, 1099, 1122, 1135, 1177, 1187, 1196, 1221, 1237, 1258, 1274, 1292, 1310, 1317, 1340, 1355, 1376, 1385, 1388, 1404, 1419, 1430, 1432, 1491, 1496, 1504, 1506, 1513, 1523, 3013, 3027, 3040, 3044, 3046, 3068, 3086, 3091, 3101, 3106, 3120, 3130
Zero-point energy: 587.6 kJ/mol
Entropy at 298.15 K (vibrations below 60 cm^-1 counted as 60): 543.0 J/(mol K)
Rotational constants (GHz): 0.512, 0.308, 0.255

C[C@@H]1CCC[C@H](Sc2nnon2)[C@H]1OC(F)(F)F, C9H12F3N3O2S:

Harmonic vibrations (cm^-1): 31, 36, 46, 72, 92, 107, 150, 162, 183, 222, 241, 270, 276, 285, 336, 351, 385, 398, 437, 455, 489, 497, 524, 538, 629, 635, 649, 682, 731, 733, 768, 840, 857, 878, 918, 920, 923, 951, 995, 1023, 1041, 1048, 1071, 1083, 1115, 1118, 1150, 1170, 1183, 1194, 1216, 1246, 1258, 1274, 1292, 1310, 1316, 1336, 1354, 1372, 1385, 1391, 1403, 1420, 1423, 1433, 1491, 1497, 1504, 1509, 1514, 1529, 3009, 3021, 3029, 3030, 3042, 3059, 3081, 3084, 3089, 3111, 3113, 3144
Zero-point energy: 587.2 kJ/mol
Entropy at 298.15 K (vibrations below 60 cm^-1 counted as 60): 541.7 J/(mol K)
Rotational constants (GHz): 0.471, 0.350, 0.254